Computed reaction enthalpies from bond strengths (gas phase, 298.15 K, bond dissociation enthalpies in kcal/mol, ±0.6 kcal/mol)

CC(=O)ON1CCC(C(=O)O)CC1 + methane (C) → methanol (CO) + CC(=O)ON1CCC(C=O)CC1; broken O-C in CC(=O)ON1CCC(C(=O)O)CC1 109.3, C-H in methane (C) 104.7; formed O-C in methanol (CO) 91.8, C-H in CC(=O)ON1CCC(C=O)CC1 89.3; ΔH 214.0 - 181.1 = 32.9 kcal/mol